# Geometry, computed (isolated molecules, Å, at the energy minimum)

38
C11H14N4O7S2
N -2.524 1.285 -2.715
H 1.999 0.978 1.417
C 1.588 -2.221 0.102
H 4.139 -0.584 1.734
C -0.459 1.838 -0.426
H -5.268 -0.032 -2.397
C 0.951 1.784 0.074
C 2.521 -1.526 2.344
H 1.799 -4.737 1.335
C -0.735 -1.295 0.314
C -0.683 4.048 -2.077
H 1.868 -4.016 2.954
O 1.873 2.270 -0.529
C -2.343 0.624 -1.532
H 3.392 -2.977 1.016
N -4.316 0.253 -2.247
C 2.396 -2.650 1.323
N 0.199 -2.240 0.544
H -1.154 3.424 -2.832
S -0.132 -3.369 1.817
O -0.509 4.210 0.516
H 1.845 -1.222 -0.235
H 3.023 -1.894 3.242
H 0.402 4.003 -2.123
O -0.332 -0.455 -0.687
O -2.606 3.329 -0.470
H -1.033 5.077 -2.135
O 3.204 -0.390 1.826
C -3.496 -0.052 -1.226
H 1.532 -1.173 2.632
C -1.072 0.718 -0.817
O 1.054 1.118 1.221
H -3.765 -0.670 -0.391
S -1.184 3.458 -0.497
H 1.731 -2.926 -0.718
C 1.622 -3.831 1.910
N -3.726 1.056 -3.146
O -1.801 -1.215 0.878

Structure: CS(=O)(=O)/C(C(=O)O)=C(/OC(=O)N1C[C@@H](CO)CS1)c1c[nH]nn1

38
C10H19ClN2O5S
H 0.088 -3.111 1.334
H 1.233 1.475 2.604
H -1.842 -0.690 -0.065
C 0.517 1.862 1.880
H 2.133 1.648 0.405
O -0.684 -2.402 -1.238
C 0.151 1.452 -0.512
Cl 2.159 1.183 -3.208
H -0.121 0.604 -2.994
O -3.371 0.334 1.876
H 1.818 -3.443 0.982
H -3.885 1.550 0.277
H -1.558 2.302 0.415
H 0.532 -4.478 0.269
H -1.247 0.850 2.345
H 0.117 2.807 2.265
H 1.255 3.150 0.278
N -0.540 0.884 1.623
O 3.516 -0.171 -0.772
H -2.296 0.504 -1.261
C -2.170 0.341 -0.187
N 0.625 0.201 -1.116
H -0.035 2.120 -1.352
H 0.934 -0.846 -2.873
C 1.144 2.089 0.488
H -4.234 0.407 2.285
C 0.724 0.147 -2.496
C -1.114 1.292 0.342
O 3.099 -1.479 0.957
O 1.675 -2.908 -1.793
H 0.700 -0.694 0.713
C 2.693 -0.848 0.016
C 1.182 -0.809 -0.262
C -3.518 0.537 0.471
S 0.692 -2.477 -0.841
C 0.803 -3.479 0.603
H -4.236 -0.174 0.057
H 3.063 0.270 -1.512

Structure: CS(=O)(=O)[C@@H](C(=O)O)N(CCl)[C@@H]1CCN[C@@H]1CCO

38
C10H19ClN2O5S
H 0.622 -2.980 -1.077
C -1.072 -1.862 -0.220
O 1.830 -2.056 3.265
O -2.824 1.915 -1.281
H -2.085 -2.153 -0.488
H -2.164 -0.465 -2.424
H -0.331 1.152 2.900
H -0.839 -2.367 0.715
H 1.250 -1.233 0.708
H -0.635 -2.551 -2.236
H -0.902 0.203 -3.452
C 0.747 -1.444 2.795
H 0.163 1.082 -1.227
N 0.619 -0.935 -1.597
O 3.497 -0.405 1.891
Cl -0.713 2.789 1.210
O 2.108 1.456 2.769
C -0.998 -0.331 -0.053
N -0.252 0.097 1.127
C 0.934 -0.577 1.521
C -0.831 1.061 1.945
C -1.398 0.313 -2.482
H -1.991 0.098 0.052
O -0.339 -1.596 3.275
H 2.514 0.592 -0.597
C -0.090 -2.203 -1.355
H 1.001 -0.900 -2.534
H -2.255 2.333 -0.626
H 1.753 2.065 0.119
H 2.632 -1.715 2.828
S 2.380 0.501 1.738
H -2.761 1.758 -3.296
H -1.903 0.939 2.052
C 2.550 1.331 0.200
C -0.361 0.134 -1.371
H -1.310 2.460 -2.586
H 3.523 1.816 0.249
C -2.068 1.681 -2.459

Structure: CS(=O)(=O)[C@@H](C(=O)O)N(CCl)[C@@H]1CCN[C@H]1CCO

28
C6H9N5O6S2
H 1.565 -1.216 1.684
C -0.516 0.918 -1.640
N -2.073 2.576 0.554
O -0.890 1.467 -3.729
H 2.584 0.202 2.084
O 2.453 0.112 -0.678
H -0.762 1.945 -1.397
C -0.166 -0.040 -0.538
H -0.849 1.016 -4.576
O 0.349 -2.308 -0.002
N -1.954 3.623 1.323
H -0.907 -1.782 -1.567
H -1.224 3.795 3.221
C -1.577 1.530 1.263
O 1.218 2.004 0.358
C 0.014 -1.445 -1.096
O 0.352 -4.040 -1.452
S -1.506 -0.124 0.711
H 0.830 0.246 2.437
C 1.598 -0.135 1.770
H 0.814 -1.446 -1.830
N -1.161 1.891 2.474
H 0.971 -5.183 0.453
C 0.507 -3.584 -0.354
S 1.408 0.593 0.176
O 0.866 -4.269 0.736
N -0.523 0.472 -2.833
N -1.421 3.182 2.447

Structure: CS(=O)(=O)[C@@](/C=N/O)(COC(=O)O)Sc1nn[nH]n1

50
C15H28ClNO2S3
C 0.553 0.840 2.723
H 1.521 0.428 -1.712
H -0.911 -3.110 -4.306
H 2.250 -1.771 -2.639
H -3.237 1.772 2.610
H -0.231 -2.906 -0.778
H -4.572 1.508 1.460
C 0.921 -1.155 -0.382
H -1.126 0.026 0.896
O -2.530 3.141 0.272
H -1.120 -1.430 -1.055
C 1.513 -2.459 -3.053
C 1.951 2.713 3.695
H 1.910 -3.890 -1.472
H 1.360 0.442 2.108
H 2.507 -4.400 -3.056
H -3.476 0.158 1.865
H 2.350 3.124 4.621
C 0.085 -2.038 -2.707
S 0.964 4.014 2.933
H 0.655 -1.270 0.672
H 2.796 2.476 3.044
H -1.143 2.089 2.566
S -2.584 1.705 0.321
C 1.121 0.326 -0.703
H 0.082 2.208 -0.870
O -3.104 0.975 -0.803
H 1.724 0.730 4.502
H -0.096 -0.852 -4.360
C 1.706 -3.877 -2.542
H 1.876 0.730 -0.023
H 1.619 -2.444 -4.141
S 0.126 -4.743 -2.859
C -0.153 1.167 -0.651
H -1.198 -0.528 -3.209
C -0.939 1.075 0.662
Cl -0.396 -0.606 3.243
C -0.141 -1.900 -1.194
H 1.309 2.802 0.911
C 1.117 1.475 3.986
H -0.807 0.835 -1.452
H -1.751 -3.232 -2.748
C -3.553 1.233 1.724
C -0.774 -3.206 -3.228
C 0.431 3.046 1.512
H -0.220 3.690 0.924
H 1.882 -1.664 -0.489
C -0.335 1.777 1.900
H 0.289 1.743 4.644
N -0.223 -0.767 -3.358

Structure: CS(=O)(=O)[C@@H](CCCC[C@@]1(N)CCSC1)[C@@H]1CSCC[C@H]1Cl

50
C15H28ClNO2S3
Cl 1.066 -1.977 -2.524
H 0.982 1.847 0.399
C -2.135 3.216 -1.111
H 0.863 -1.224 2.531
H 2.197 -4.534 -2.650
S 2.956 -4.741 0.986
H -1.777 2.571 1.489
S -1.284 -2.252 0.839
C 2.382 -4.149 -1.647
C 1.216 -3.254 -1.256
H 0.470 1.145 2.719
N -1.705 5.075 0.367
C -1.130 3.819 -0.123
C 1.504 -3.695 1.200
O -1.464 -2.283 2.263
H -0.273 3.408 1.796
H -1.073 5.506 1.032
H -3.415 -1.522 0.355
H 3.297 -3.556 -1.679
H -2.334 -0.129 0.631
H -2.570 4.895 0.861
C -0.822 2.852 1.030
H -0.687 5.951 -1.921
H 1.655 -5.923 -0.638
O -1.448 -3.468 0.088
S -1.883 4.020 -2.726
C -0.039 1.589 0.689
C 0.098 4.178 -0.960
C 1.392 -2.610 0.122
H 0.170 -0.945 -0.429
H -0.485 1.099 -0.180
H -1.980 2.144 -1.225
H 1.847 -0.353 1.363
H 0.611 -4.320 1.210
C 2.556 -5.310 -0.678
H 1.604 -3.243 2.185
H 0.315 4.942 -2.991
H -3.156 3.385 -0.769
C 0.013 0.628 1.872
H 0.279 -3.802 -1.296
C 0.822 -0.640 1.613
C -0.408 4.934 -2.178
H 2.344 -2.071 0.096
H 3.382 -5.946 -0.992
H -0.995 0.368 2.200
H 0.805 4.775 -0.379
H 0.602 3.267 -1.281
H -2.266 -1.032 -0.921
C 0.337 -1.538 0.470
C -2.435 -1.097 0.151

Structure: CS(=O)(=O)[C@@H](CCCC[C@@]1(N)CCSC1)[C@H]1CSCC[C@@H]1Cl